Bond dissociation enthalpies, computed (gas phase, 298.15 K, some bonds left out, ±2 kJ/mol)

CCC1CCN(N)CC1

bond  radicals formed                           bond dissociation enthalpy (kJ/mol)
C-H   [CH2]CC1CCN(N)CC1 + hydrogen atom, [H]    423
C-H   CCC1[CH]CN(N)CC1 + hydrogen atom, [H]     420
C-H   C[CH]C1CCN(N)CC1 + hydrogen atom, [H]     413
C-H   CC[C]1CCN(N)CC1 + hydrogen atom, [H]      409
C-H   CCC1C[CH]N(N)CC1 + hydrogen atom, [H]     388
C-C   methyl radical, [CH3] + [CH2]C1CCN(N)CC1  375
C-C   ethyl radical, [CH2]C + NN1CC[CH]CC1      369
N-H   CCC1CCN([NH])CC1 + hydrogen atom, [H]     340
N-N   CCC1CC[N]CC1 + amino radical, [NH2]       269

CCC1CCN(NC(C)=O)CC1

bond  radicals formed                                 bond dissociation enthalpy (kJ/mol)
C-H   [CH2]CC1CCN(NC(C)=O)CC1 + hydrogen atom, [H]    424
C-H   C[CH]C1CCN(NC(C)=O)CC1 + hydrogen atom, [H]     414
C-H   [CH2]C(=O)NN1CCC(CC)CC1 + hydrogen atom, [H]    411
C-H   CC[C]1CCN(NC(C)=O)CC1 + hydrogen atom, [H]      409
C-H   CCC1C[CH]N(NC(C)=O)CC1 + hydrogen atom, [H]     392
C-C   methyl radical, [CH3] + [CH2]C1CCN(NC(C)=O)CC1  375
C-C   ethyl radical, [CH2]C + CC(=O)NN1CC[CH]CC1      370
C-C   CCC1CCN(N[C]=O)CC1 + methyl radical, [CH3]      366
N-H   CCC1CCN([N]C(C)=O)CC1 + hydrogen atom, [H]      353
C-N   CCC1CCN([NH])CC1 + acetyl radical, C[C]=O       319
N-N   CCC1CC[N]CC1 + CC([NH])=O                       305

CCC1CCN(O)CC1

bond  radicals formed                           bond dissociation enthalpy (kJ/mol)
C-H   [CH2]CC1CCN(O)CC1 + hydrogen atom, [H]    424
C-H   CCC1[CH]CN(O)CC1 + hydrogen atom, [H]     419
C-H   C[CH]C1CCN(O)CC1 + hydrogen atom, [H]     413
C-H   CC[C]1CCN(O)CC1 + hydrogen atom, [H]      409
C-H   CCC1C[CH]N(O)CC1 + hydrogen atom, [H]     398
C-C   methyl radical, [CH3] + [CH2]C1CCN(O)CC1  374
C-C   ethyl radical, [CH2]C + ON1CC[CH]CC1      369
O-H   CCC1CCN([O])CC1 + hydrogen atom, [H]      313
N-O   CCC1CC[N]CC1 + hydroxyl radical, [OH]     266

CCC1CCN(OC(C)=O)CC1

bond  radicals formed                                 bond dissociation enthalpy (kJ/mol)
C-H   [CH2]CC1CCN(OC(C)=O)CC1 + hydrogen atom, [H]    421
C-H   CCC1[CH]CN(OC(C)=O)CC1 + hydrogen atom, [H]     421
C-H   [CH2]C(=O)ON1CCC(CC)CC1 + hydrogen atom, [H]    414
C-H   C[CH]C1CCN(OC(C)=O)CC1 + hydrogen atom, [H]     413
C-H   CC[C]1CCN(OC(C)=O)CC1 + hydrogen atom, [H]      407
C-H   CCC1C[CH]N(OC(C)=O)CC1 + hydrogen atom, [H]     395
C-C   CCC1CCN(O[C]=O)CC1 + methyl radical, [CH3]      381
C-C   methyl radical, [CH3] + [CH2]C1CCN(OC(C)=O)CC1  372
C-C   ethyl radical, [CH2]C + CC(=O)ON1CC[CH]CC1      366
C-O   CCC1CCN([O])CC1 + acetyl radical, C[C]=O        275
N-O   CCC1CC[N]CC1 + CC([O])=O                        228

CCC1CCN(S(C)(=O)=O)CC1

bond  radicals formed                                    bond dissociation enthalpy (kJ/mol)
C-H   [CH2]S(=O)(=O)N1CCC(CC)CC1 + hydrogen atom, [H]    433
C-H   CCC1[CH]CN(S(C)(=O)=O)CC1 + hydrogen atom, [H]     423
C-H   [CH2]CC1CCN(S(C)(=O)=O)CC1 + hydrogen atom, [H]    423
C-H   C[CH]C1CCN(S(C)(=O)=O)CC1 + hydrogen atom, [H]     414
C-H   CC[C]1CCN(S(C)(=O)=O)CC1 + hydrogen atom, [H]      409
C-H   CCC1C[CH]N(S(C)(=O)=O)CC1 + hydrogen atom, [H]     400
C-C   methyl radical, [CH3] + [CH2]C1CCN(S(C)(=O)=O)CC1  376
C-C   ethyl radical, [CH2]C + CS(=O)(=O)N1CC[CH]CC1      370
C-S   CCC1CCN([S](=O)=O)CC1 + methyl radical, [CH3]      307
N-S   CCC1CC[N]CC1 + C[S](=O)=O                          305

CCC1CCN(S)CC1

bond  radicals formed                           bond dissociation enthalpy (kJ/mol)
C-H   [CH2]CC1CCN(S)CC1 + hydrogen atom, [H]    422
C-H   CCC1[CH]CN(S)CC1 + hydrogen atom, [H]     420
C-H   C[CH]C1CCN(S)CC1 + hydrogen atom, [H]     413
C-H   CC[C]1CCN(S)CC1 + hydrogen atom, [H]      409
C-H   CCC1C[CH]N(S)CC1 + hydrogen atom, [H]     392
C-C   methyl radical, [CH3] + [CH2]C1CCN(S)CC1  374
C-C   ethyl radical, [CH2]C + SN1CC[CH]CC1      369
S-H   CCC1CCN([S])CC1 + hydrogen atom, [H]      295
N-S   CCC1CC[N]CC1 + sulfanyl radical, [SH]     265

CCC1CCN([N+](=O)[O-])CC1

bond  radicals formed                                      bond dissociation enthalpy (kJ/mol)
C-H   [CH2]CC1CCN([N+](=O)[O-])CC1 + hydrogen atom, [H]    424
C-H   CCC1[CH]CN([N+](=O)[O-])CC1 + hydrogen atom, [H]     420
C-H   C[CH]C1CCN([N+](=O)[O-])CC1 + hydrogen atom, [H]     414
C-H   CC[C]1CCN([N+](=O)[O-])CC1 + hydrogen atom, [H]      409
C-H   CCC1C[CH]N([N+](=O)[O-])CC1 + hydrogen atom, [H]     389
C-C   methyl radical, [CH3] + [CH2]C1CCN([N+](=O)[O-])CC1  375
C-C   ethyl radical, [CH2]C + O=[N+]([O-])N1CC[CH]CC1      368
N-N   CCC1CC[N]CC1 + O=[N+][O-]                            205

CCC1CCN(c2ccccc2)CC1

bond  radicals formed                                  bond dissociation enthalpy (kJ/mol)
C-H   CCC1CCN(c2c[c]ccc2)CC1 + hydrogen atom, [H]      468
C-H   CCC1CCN(c2cc[c]cc2)CC1 + hydrogen atom, [H]      453
C-H   CCC1CCN(c2[c]cccc2)CC1 + hydrogen atom, [H]      445
C-H   [CH2]CC1CCN(c2ccccc2)CC1 + hydrogen atom, [H]    401
C-H   CCC1[CH]CN(c2ccccc2)CC1 + hydrogen atom, [H]     399
C-H   C[CH]C1CCN(c2ccccc2)CC1 + hydrogen atom, [H]     392
C-H   CC[C]1CCN(c2ccccc2)CC1 + hydrogen atom, [H]      389
C-N   CCC1CC[N]CC1 + phenyl radical, [c]1ccccc1        379
C-H   CCC1C[CH]N(c2ccccc2)CC1 + hydrogen atom, [H]     357
C-C   methyl radical, [CH3] + [CH2]C1CCN(c2ccccc2)CC1  353
C-C   ethyl radical, [CH2]C + [CH]1CCN(c2ccccc2)CC1    348